Computed reaction enthalpies from bond strengths (gas phase, 298.15 K, bond dissociation enthalpies in kJ/mol, ±2 kJ/mol)

C#CC(N)C(=O)OCN + hydrogen sulfide (S) -> NS + C#CCC(=O)OCN
Broken: N-C in C#CC(N)C(=O)OCN 295, S-H in hydrogen sulfide (S) 380
Formed: N-S in NS 279, C-H in C#CCC(=O)OCN 357
ΔH = 675 - 636 = 39 kJ/mol

C=CC(N)C(=O)OCC + hydrogen chloride (Cl) -> C=CC(N)(Cl)C(=O)OCC + hydrogen ([H][H])
Broken: C-H in C=CC(N)C(=O)OCC 297, Cl-H in hydrogen chloride (Cl) 431
Formed: C-Cl in C=CC(N)(Cl)C(=O)OCC 244, H-H in hydrogen ([H][H]) 435
ΔH = 728 - 679 = 49 kJ/mol

C=CCOC(=O)C(N)O + hydrogen chloride (Cl) -> vinyl chloride (C=CCl) + COC(=O)C(N)O
Broken: C-C in C=CCOC(=O)C(N)O 418, Cl-H in hydrogen chloride (Cl) 431
Formed: C-Cl in vinyl chloride (C=CCl) 396, C-H in COC(=O)C(N)O 418
ΔH = 849 - 814 = 35 kJ/mol